# Computed isomers (gas phase, 298.15 K)

## C4H5N3O (±0.18 kcal/mol)

isomer: relative enthalpy (kcal/mol)
C/C=C/C(=O)N=[N+]=[N-]: 0.0
C/C=C\C(=O)N=[N+]=[N-]: 1.9

## C10H10FNO2 (±0.2 kcal/mol)

O=C(/C=C(\O)CF)Cc1ccncc1: 0.0
O=C(/C=C(/O)CF)Cc1ccncc1: 6.8

## C7H5NO3 (±0.5 kcal/mol)

NC(=O)C1=CC(=O)C=CC1=O: 0.0
C=C/C=C(\C(=O)O)C(=O)C#N: 21.3
C#C[C@@H]1C(=O)NC(=O)[C@H]1C=O: 23.4

## C11H21F3O3S2Si (±0.3 kcal/mol)

C[C@@]1(OC(F)(F)F)C[C@@H](S(C)(=O)=O)[C@](S)([Si](C)(C)C)C1: 0.0
C[C@@]1(OC(F)(F)F)C[C@@H](S(C)(=O)=O)[C@@](S)([Si](C)(C)C)C1: 0.9
C[C@@]1(OC(F)(F)F)C[C@H](S(C)(=O)=O)[C@@](S)([Si](C)(C)C)C1: 1.4
C[C@@]1(OC(F)(F)F)C[C@H](S(C)(=O)=O)[C@](S)([Si](C)(C)C)C1: 1.6